**Conformers (computed, isolated molecules, atoms numbered as in the SMILES, hydrogens last, ±0.4 kJ/mol)**

Cc1ccc(/C=C/C(=O)CO)cc1

conformer: shape | energy above the lowest (kJ/mol)
1: C4-C5-C6-C7 -178°; C6-C7-C8-O9 0°; C7-C8-C10-O11 -180°; C8-C10-O11-H23 0°; hydrogen bond O11-H···O9 2.00 Å | 0.0
2: C4-C5-C6-C7 -2°; C6-C7-C8-O9 -180°; C7-C8-C10-O11 179°; C8-C10-O11-H23 0°; hydrogen bond O11-H···O9 1.97 Å | 1.0
3: C4-C5-C6-C7 2°; C6-C7-C8-O9 0°; C7-C8-C10-O11 2°; C8-C10-O11-H23 -179° | 17.8

Cc1ccc(/C=C\C(=O)CO)cc1

1: C4-C5-C6-C7 -176°; C6-C7-C8-O9 -5°; C7-C8-C10-O11 -179°; C8-C10-O11-H23 -1°; hydrogen bond O11-H···O9 1.99 Å | 0.0
2: C4-C5-C6-C7 -148°; C6-C7-C8-O9 -128°; C7-C8-C10-O11 -174°; C8-C10-O11-H23 -13°; hydrogen bond O11-H···O9 2.04 Å | 1.6
3: C4-C5-C6-C7 147°; C6-C7-C8-O9 126°; C7-C8-C10-O11 173°; C8-C10-O11-H23 13°; hydrogen bond O11-H···O9 2.04 Å | 1.6
4: C4-C5-C6-C7 108°; C6-C7-C8-O9 179°; C7-C8-C10-O11 -173°; C8-C10-O11-H23 -4°; hydrogen bond O11-H···O9 1.97 Å | 4.4
5: C4-C5-C6-C7 123°; C6-C7-C8-O9 163°; C7-C8-C10-O11 -171°; C8-C10-O11-H23 -3°; hydrogen bond O11-H···O9 1.98 Å | 5.1